Bond lengths and angles (calculated, gas phase, atoms numbered as in the SMILES, hydrogens last):

C=C(CO/C=C/Br)N(C)C:

bond	length (Å)
C1=C2	1.345
C2-C3	1.499
C3-O4	1.429
O4-C5	1.349
C5=C6	1.335
C6-Br7	1.883
C2-N8	1.392
N8-C9	1.455
N8-C10	1.445

angle	value (degrees)
C1-C2-C3	118.8
C1-C2-N8	124.8
C3-C2-N8	116.3
C2-C3-O4	109.1
C3-O4-C5	115.7
O4-C5-C6	126.6
C5-C6-Br7	119.8
C2-N8-C9	118.0
C2-N8-C10	115.7
C9-N8-C10	113.0

C=C(CO/C=C\Br)N(C)C:

bond	length (Å)
C1=C2	1.347
C2-C3	1.504
C3-O4	1.433
O4-C5	1.348
C5=C6	1.331
C6-Br7	1.876
C2-N8	1.388
N8-C9	1.457
N8-C10	1.446

angle	value (degrees)
C1-C2-C3	118.6
C1-C2-N8	124.6
C3-C2-N8	116.7
C2-C3-O4	113.3
C3-O4-C5	114.8
O4-C5-C6	122.7
C5-C6-Br7	122.3
C2-N8-C9	118.6
C2-N8-C10	115.8
C9-N8-C10	113.2

C#CCNC(=O)OCC(=O)O:

bond	length (Å)
C1#C2	1.204
C2-C3	1.460
C3-N4	1.450
N4-C5	1.350
C5=O6	1.208
C5-O7	1.359
O7-C8	1.410
C8-C9	1.511
C9=O10	1.198
C9-O11	1.345

angle	value (degrees)
C1-C2-C3	179.0
C2-C3-N4	110.2
C3-N4-C5	119.1
N4-C5-O6	125.6
N4-C5-O7	110.3
O6-C5-O7	124.1
C5-O7-C8	113.3
O7-C8-C9	111.0
C8-C9-O10	125.7
C8-C9-O11	110.1
O10-C9-O11	124.2